**Calculated enthalpies of isomers (isolated molecules, 298.15 K)**

C7H11ClO (±0.008 eV):

isomer                  ΔH relative to the lowest isomer listed (eV)
O[C@@H](Cl)/C=C/C1CCC1  0.000
O[C@@H](Cl)/C=C\C1CCC1  0.063

C6H12ClNO2Si (±0.009 eV):

isomer                     ΔH relative to the lowest isomer listed (eV)
C[Si](C)(C)CC(=O)O/N=C\Cl  0.000
C[Si](C)(C)CC(=O)O/N=C/Cl  0.106

C10H20O3S (±0.03 eV):

isomer                                  ΔH relative to the lowest isomer listed (eV)
CC(C)[C@@H]1CCC[C@@H](OS(C)(=O)=O)C1    0.000
CC(C)(C)[C@@H]1CCC[C@@H](S(C)(=O)=O)O1  0.469
COCCO[C@]1(OC)CC[C@H](S)CC1             1.261

C6H12N6O2 (±0.01 eV):

isomer                          ΔH relative to the lowest isomer listed (eV)
ONC[C@@H](c1nnno1)[C@@H]1CCNN1  0.000
ONC[C@@H](c1nnno1)[C@H]1CCNN1   0.017

C7H17NO2S2Si (±0.01 eV):

isomer                                    ΔH relative to the lowest isomer listed (eV)
C[Si](C)(C)[C@@H]1C[C@H](S(N)(=O)=O)CS1   0.000
C[Si](C)(C)[C@@H]1C[C@@H](S(N)(=O)=O)CS1  0.043

C8H10F4O (±0.01 eV):

isomer                                   ΔH relative to the lowest isomer listed (eV)
O=C[C@@H]1CC[C@H](C(F)(F)F)[C@H](F)C1    0.000
O=C[C@@H]1CC[C@@H](C(F)(F)F)[C@H](F)C1   0.011
O=C[C@@H]1CC[C@H](C(F)(F)F)[C@@H](F)C1   0.018
O=C[C@@H]1CC[C@@H](C(F)(F)F)[C@@H](F)C1  0.124